Geometry, calculated (gas phase, Å, at the energy minimum)

42
C12H26OS2Si
S -1.7344 2.6431 -0.3092
H 0.8351 3.0014 0.8131
C 0.4789 1.0908 -0.1346
H 3.3920 1.9821 -2.3565
C -1.0777 1.1332 1.8876
H 1.5509 1.6258 1.6706
H -2.1144 1.0040 2.1993
H -1.5967 -4.1481 -0.4256
C 0.6290 1.3452 -1.6432
H -2.8340 -3.0349 -1.0194
H -3.2981 -2.1096 1.9894
H -2.0369 -3.2552 2.4369
H -1.5014 -0.2585 -1.2442
C 0.5414 -2.1800 0.9048
S -3.5259 -0.1194 -0.0284
H -0.7171 2.0781 2.2862
H -1.9080 -1.5693 2.9315
H 0.9471 -1.5009 1.6552
H -2.8179 2.6274 0.4749
H -0.4863 0.3246 2.3232
H 4.3990 1.5399 -0.1590
H -0.2885 1.0606 -2.1593
H 0.6445 -3.1961 1.2935
H -3.7528 0.7458 -1.0248
H 1.7095 0.5818 -3.3396
C 1.3542 2.0527 0.6808
C -0.9905 1.0954 0.3640
H 0.7679 2.4127 -1.8261
H -1.1996 -2.9821 -1.6853
H 0.8375 0.0786 0.0552
H 1.1603 -2.1106 0.0092
H 3.9263 0.3167 -2.1876
O 2.5764 2.3866 0.0574
C 3.1770 1.0378 -1.8518
H 3.1191 0.3895 0.2252
H 1.6715 -0.4979 -1.9638
C -1.7773 -3.1288 -0.7708
Si -1.2765 -1.9007 0.5418
C 1.7873 0.5524 -2.2513
C -2.2226 -2.2263 2.1205
C -1.7074 -0.1696 -0.1757
C 3.3595 1.2821 -0.3638

Structure: C[C@@](S)([C@H]1CCCCOC1)[C@H](S)[Si](C)(C)C

28
C10H12N4OS
H -1.5662 1.2578 -0.4879
H -0.7499 1.8978 -2.7721
C -2.4758 -2.0785 1.8413
N 3.8010 1.0913 -0.6038
H -3.2905 -1.8804 2.5234
C -0.8362 -1.2608 0.2883
C -2.0308 -3.3767 1.6471
C -1.8858 -1.0102 1.1651
C -0.5428 1.0466 -0.1701
H 0.2838 3.6382 0.6283
H -2.4923 -4.1967 2.1773
N 1.7690 1.6332 -0.5477
H -2.2513 -0.0083 1.3299
H -0.4354 1.2768 0.8917
C 0.4032 1.9205 -0.9841
S 0.0092 3.6706 -0.6820
O -0.1887 -0.2941 -0.4274
H -0.6215 -4.6199 0.6021
N 2.1234 1.6974 0.7270
H 4.0417 1.2858 1.5143
C -0.3821 -2.5635 0.0845
H 0.4368 -2.7255 -0.6014
H 0.9609 2.2923 -3.0354
C 3.3998 1.3518 0.6560
N 2.7457 1.2757 -1.3602
H 0.4828 0.6243 -2.6913
C 0.2716 1.6672 -2.4752
C -0.9794 -3.6129 0.7622

Structure: C[C@@](S)(COc1ccccc1)n1ncnn1

19
C4H7FN4O2S
H 0.5428 -1.3790 1.0738
C -1.4428 0.3821 -0.0153
N -3.5903 -0.0684 0.1892
H 2.2318 -0.1220 2.3354
C -2.6694 0.5666 -0.5679
N 1.2416 -0.7279 0.7384
H -0.4341 -2.1304 -0.7839
H 0.7250 0.5296 2.2290
H 1.5957 1.0815 -2.0819
N 1.5511 0.2696 1.7019
C 1.9441 0.6603 -1.1424
F -2.9970 1.2367 -1.6473
O -0.2549 0.8453 -0.3411
S 0.3373 -1.4571 -1.6489
C 0.8449 -0.1534 -0.5031
H 2.8040 0.0198 -1.3168
H 2.2185 1.4609 -0.4622
O -1.6155 -0.3710 1.0802
N -3.0327 -0.6432 1.1629

Structure: C[C@@](S)(NN)Oc1onnc1F

37
C15H15N5OS
C -0.9767 -2.5032 -2.8638
N -2.7667 -1.9173 0.1709
H 5.4295 1.1524 1.4050
H -4.4368 0.2406 -0.0948
H 0.4530 3.1494 -0.1643
C -2.1919 -2.1985 -3.4248
C -2.6353 -0.5639 0.7412
N 1.0099 -1.0367 1.5555
C 1.1375 2.4140 0.2335
C -3.0891 -1.9033 -2.3620
H -2.7051 -1.6508 2.8600
C -2.3914 -2.0493 -1.1852
C 3.3559 1.6812 0.8765
H -0.6735 -2.1882 1.7281
H -2.4110 -2.1817 -4.4776
N 5.2869 3.0541 0.6422
C 2.4758 2.6673 0.3534
C 0.6109 1.1622 0.6325
C -1.1582 -0.2463 0.8769
H -2.9720 0.6029 -1.0307
S -3.3952 -0.5975 2.4059
C 1.4799 0.1822 1.1561
H 3.5024 -0.3105 1.6734
N -0.7242 0.9256 0.4918
C -3.3843 0.5153 -0.0285
H 6.9193 3.9390 0.5481
C 2.8581 0.4598 1.2704
O 6.6668 3.0633 0.8490
C 4.7896 1.9338 1.0025
H -3.2901 1.4790 0.4651
C -0.2761 -1.2288 1.4210
H -4.1219 -1.6103 -2.4429
H -0.4001 -2.6317 -0.8285
H -0.0386 -2.7710 -3.3147
H 2.8877 3.6191 0.0520
H -3.7156 -2.2374 0.3111
N -1.1094 -2.4149 -1.5042

Structure: C[C@@](S)(Nc1ccc[nH]1)c1cnc2cc(/C=N/O)ccc2n1